Bond dissociation enthalpies (computed, gas phase, 298.15 K, some bonds left out, ±0.6 kcal/mol)

CNc1cncnc1:

bond	radicals formed	bond dissociation enthalpy (kcal/mol)
C-H	CNc1cn[c]nc1 + [H]	110.0
C-H	CNc1[c]ncnc1 + [H]	105.2
C-N	C[NH] + [c]1cncnc1	101.4
C-H	[CH2]Nc1cncnc1 + [H]	92.1
N-H	C[N]c1cncnc1 + [H]	89.6
C-N	[CH3] + [NH]c1cncnc1	73.5

CNc1cncnc1C#Cc1ccccc1CNc1cc(C)c[nH]1:

bond	radicals formed	bond dissociation enthalpy (kcal/mol)
C-C	[C]#Cc1ncncc1NC + Cc1c[nH]c(NCc2[c]cccc2)c1	141.1
C-C	CNc1[c]ncnc1 + [C]#Cc1ccccc1CNc1cc(C)c[nH]1	137.0
C-H	CNc1cncnc1C#Cc1ccccc1CNc1[c]c(C)c[nH]1 + [H]	119.7
C-H	CNc1cncnc1C#Cc1ccccc1CNc1cc(C)[c][nH]1 + [H]	118.9
C-H	CNc1cncnc1C#Cc1[c]cccc1CNc1cc(C)c[nH]1 + [H]	114.2
C-H	CNc1cncnc1C#Cc1c[c]ccc1CNc1cc(C)c[nH]1 + [H]	113.1
C-H	CNc1cncnc1C#Cc1cc[c]cc1CNc1cc(C)c[nH]1 + [H]	113.0
C-H	CNc1cncnc1C#Cc1ccc[c]c1CNc1cc(C)c[nH]1 + [H]	112.8
C-H	CNc1cn[c]nc1C#Cc1ccccc1CNc1cc(C)c[nH]1 + [H]	109.8
C-C	CNc1cncnc1C#Cc1ccccc1CNc1c[c]c[nH]1 + [CH3]	109.7
C-N	C[NH] + Cc1c[nH]c(NCc2ccccc2C#Cc2[c]cncn2)c1	108.9
C-N	CNc1cncnc1C#Cc1ccccc1C[NH] + Cc1c[c][nH]c1	106.8
C-H	CNc1[c]ncnc1C#Cc1ccccc1CNc1cc(C)c[nH]1 + [H]	105.5
C-C	CNc1cncnc1C#Cc1[c]cccc1 + [CH2]Nc1cc(C)c[nH]1	101.9
N-H	C[N]c1cncnc1C#Cc1ccccc1CNc1cc(C)c[nH]1 + [H]	93.7
C-H	[CH2]Nc1cncnc1C#Cc1ccccc1CNc1cc(C)c[nH]1 + [H]	92.4
C-H	[CH2]c1c[nH]c(NCc2ccccc2C#Cc2ncncc2NC)c1 + [H]	90.8
C-H	CNc1cncnc1C#Cc1ccccc1[CH]Nc1cc(C)c[nH]1 + [H]	83.1
N-H	CNc1cncnc1C#Cc1ccccc1C[N]c1cc(C)c[nH]1 + [H]	75.2
C-N	[CH3] + Cc1c[nH]c(NCc2ccccc2C#Cc2ncncc2[NH])c1	74.7
C-N	[CH2]c1ccccc1C#Cc1ncncc1NC + Cc1c[nH]c([NH])c1	52.5

CNc1cncnc1CC(O)C=O:

bond	radicals formed	bond dissociation enthalpy (kcal/mol)
O-H	CNc1cncnc1CC([O])C=O + [H]	110.1
C-H	CNc1cn[c]nc1CC(O)C=O + [H]	109.9
C-H	CNc1[c]ncnc1CC(O)C=O + [H]	105.8
C-N	C[NH] + O=CC(O)Cc1[c]cncn1	104.0
C-C	CNc1[c]ncnc1 + [CH2]C(O)C=O	101.7
C-H	[CH2]Nc1cncnc1CC(O)C=O + [H]	92.4
N-H	C[N]c1cncnc1CC(O)C=O + [H]	91.8
C-H	CNc1cncnc1CC(O)[C]=O + [H]	91.8
C-H	CNc1cncnc1[CH]C(O)C=O + [H]	89.5
C-O	CNc1cncnc1C[CH]C=O + [OH]	86.4
C-C	CNc1cncnc1C[CH]O + [CH]=O	80.7
C-H	CNc1cncnc1C[C](O)C=O + [H]	78.8
C-N	[CH3] + [NH]c1cncnc1CC(O)C=O	76.1
C-C	[CH2]c1ncncc1NC + O=C[CH]O	62.0

CNc1cncnc1N(C(=O)Nc1nncnc1OC)C(F)F:

bond	radicals formed	bond dissociation enthalpy (kcal/mol)
C-F	CNc1cncnc1N([CH]F)C(=O)Nc1nncnc1OC + [F]	120.9
C-H	CNc1cn[c]nc1N(C(=O)Nc1nncnc1OC)C(F)F + [H]	111.0
C-H	CNc1cncnc1N(C(=O)Nc1nn[c]nc1OC)C(F)F + [H]	110.7
C-N	CNc1cncnc1N(C([NH])=O)C(F)F + COc1[c]nncn1	106.5
C-H	CNc1[c]ncnc1N(C(=O)Nc1nncnc1OC)C(F)F + [H]	106.3
C-H	CNc1cncnc1N([C](F)F)C(=O)Nc1nncnc1OC + [H]	104.5
C-O	CNc1cncnc1N(C(=O)Nc1[c]ncnn1)C(F)F + C[O]	103.3
C-N	C[NH] + COc1ncnnc1NC(=O)N(c1[c]cncn1)C(F)F	102.9
C-N	CNc1[c]ncnc1 + COc1ncnnc1NC(=O)[N]C(F)F	102.2
C-H	[CH2]Oc1ncnnc1NC(=O)N(c1ncncc1NC)C(F)F + [H]	101.4
N-H	CNc1cncnc1N(C(=O)[N]c1nncnc1OC)C(F)F + [H]	97.8
N-H	C[N]c1cncnc1N(C(=O)Nc1nncnc1OC)C(F)F + [H]	93.9
C-H	[CH2]Nc1cncnc1N(C(=O)Nc1nncnc1OC)C(F)F + [H]	92.4
C-N	CNc1cncnc1N([C]=O)C(F)F + COc1ncnnc1[NH]	86.1
C-N	CNc1cncnc1[N]C(=O)Nc1nncnc1OC + F[CH]F	77.4
C-N	[CH3] + COc1ncnnc1NC(=O)N(c1ncncc1[NH])C(F)F	76.0
C-O	CNc1cncnc1N(C(=O)Nc1nncnc1[O])C(F)F + [CH3]	73.7
C-N	CNc1cncnc1[N]C(F)F + COc1ncnnc1N[C]=O	73.5

CNc1cncnc1OCN1CCC(Cl)CC1:

bond	radicals formed	bond dissociation enthalpy (kcal/mol)
C-H	CNc1cn[c]nc1OCN1CCC(Cl)CC1 + [H]	109.5
C-H	CNc1[c]ncnc1OCN1CCC(Cl)CC1 + [H]	107.3
C-O	CNc1[c]ncnc1 + [O]CN1CCC(Cl)CC1	105.1
C-N	C[NH] + ClC1CCN(COc2[c]cncn2)CC1	103.6
C-H	CNc1cncnc1OCN1C[CH]C(Cl)CC1 + [H]	101.0
C-H	CNc1cncnc1O[CH]N1CCC(Cl)CC1 + [H]	96.7
C-H	CNc1cncnc1OCN1CC[C](Cl)CC1 + [H]	96.6
C-H	CNc1cncnc1OCN1[CH]CC(Cl)CC1 + [H]	93.0
C-H	[CH2]Nc1cncnc1OCN1CCC(Cl)CC1 + [H]	91.5
N-H	C[N]c1cncnc1OCN1CCC(Cl)CC1 + [H]	90.4
C-Cl	CNc1cncnc1OCN1CC[CH]CC1 + [Cl]	85.7
C-N	[CH2]Oc1ncncc1NC + ClC1CC[N]CC1	85.3
C-N	[CH3] + [NH]c1cncnc1OCN1CCC(Cl)CC1	72.0
C-O	CNc1cncnc1[O] + [CH2]N1CCC(Cl)CC1	61.2

CNc1cnn[nH]1:

bond	radicals formed	bond dissociation enthalpy (kcal/mol)
C-H	CNc1[c]nn[nH]1 + [H]	119.9
C-N	C[NH] + [c]1cnn[nH]1	106.7
C-H	[CH2]Nc1cnn[nH]1 + [H]	93.2
N-H	CNC1=CN=N[N]1 + [H]	86.8
N-H	C[N]c1cnn[nH]1 + [H]	83.7
C-N	[CH3] + [NH]c1cnn[nH]1	67.4